## Electron affinities of radicals (calculated, isolated molecules, 298.15 K, from a machine-learned potential, ±1.8 kJ/mol)

radical	anion	electron affinity (kJ/mol)
CC(F)C[NH]	CC(F)C[NH-]	96
N#CC(C[NH])CCl	N#CC(C[NH-])CCl	161